Distorted molecules: computed positions (Å) and forces (eV/Å, ±0.009); atoms in the order of the SMILES, hydrogens last

C=CC/C=N\C(=O)CO:

Energy above the relaxed shape: 0.520 eV

atom x y z Fx Fy Fz
C1 2.811 1.879 -0.012 0.002 0.056 0.005
C2 1.579 1.388 -0.137 0.231 -0.177 0.018
C3 1.262 -0.083 -0.138 2.839 -1.686 -0.088
C4 0.530 -0.429 1.130 0.234 -0.093 0.052
N5 -0.726 -0.548 1.279 -0.034 0.006 -0.055
C6 -1.596 -0.334 0.211 -0.005 -0.050 0.010
O7 -1.788 0.751 -0.293 -0.004 0.034 -0.015
C8 -2.389 -1.547 -0.215 0.007 0.007 0.008
O9 -3.256 -1.233 -1.265 0.008 -0.025 -0.001
H10 2.988 2.944 -0.001 -0.004 0.006 0.001
H11 3.671 1.228 0.077 -0.026 -0.007 -0.014
H12 0.725 2.050 -0.217 -0.028 -0.036 -0.009
H13 0.650 -0.334 -1.004 0.126 -0.105 -0.045
H14 2.372 -0.772 -0.189 -3.332 2.029 0.155
H15 1.141 -0.549 2.022 -0.009 0.020 -0.014
H16 -2.933 -1.917 0.657 -0.003 0.001 -0.004
H17 -1.684 -2.330 -0.515 -0.009 0.005 -0.002
H18 -3.172 -0.280 -1.400 0.002 0.017 0.000

C#CCCSC(=O)CCCl:

Energy above the relaxed shape: 2.759 eV

atom x y z Fx Fy Fz
C1 -4.087 -1.345 1.175 -1.892 -1.106 0.066
C2 -3.256 -0.995 0.387 1.897 1.278 -0.176
C3 -2.072 -0.419 -0.243 -0.973 -1.664 -3.497
C4 -0.920 -1.441 -0.336 -4.227 0.970 -10.053
S5 0.479 -0.918 -1.316 -0.079 1.308 1.863
C6 1.176 0.002 0.110 4.249 -0.653 -6.441
O7 0.895 0.024 1.221 -2.522 -0.096 4.451
C8 2.540 0.573 -0.328 0.800 3.579 -2.050
C9 2.634 2.083 0.243 4.980 -3.910 3.313
Cl10 1.597 3.170 -0.375 -2.512 2.515 -1.770
H11 -5.013 -1.827 1.406 0.210 0.187 0.530
H12 -1.693 0.409 0.190 0.794 2.715 2.235
H13 -2.383 0.043 -1.284 0.739 -1.453 1.596
H14 -0.612 -1.844 0.451 2.245 -3.135 6.877
H15 -1.270 -2.266 -1.100 0.168 1.001 1.933
H16 3.396 0.061 0.044 0.232 -0.756 1.071
H17 2.882 0.657 -1.455 -1.720 -0.401 1.725
H18 3.772 2.443 0.213 -2.424 -0.684 -0.352
H19 2.461 1.953 1.361 0.034 0.307 -1.322